## Conformers, calculated (isolated molecules, atoms numbered as in the SMILES, hydrogens last, machine-learned potential, ±0.1 kcal/mol)

### CC#CC[C@@H]([SiH3])OC(C)=O

{"conformer": "1", "shape": "C3-C4-C5-Si6 58°; C4-C5-O7-C8 159°; C5-O7-C8-C9 178°", "relative_energy_kcal_per_mol": 0.00}
{"conformer": "2", "shape": "C3-C4-C5-Si6 59°; C4-C5-O7-C8 83°; C5-O7-C8-C9 -180°", "relative_energy_kcal_per_mol": 0.02}
{"conformer": "3", "shape": "C3-C4-C5-Si6 -54°; C4-C5-O7-C8 79°; C5-O7-C8-C9 -179°", "relative_energy_kcal_per_mol": 0.16}
{"conformer": "4", "shape": "C3-C4-C5-Si6 176°; C4-C5-O7-C8 145°; C5-O7-C8-C9 -178°", "relative_energy_kcal_per_mol": 0.74}
{"conformer": "5", "shape": "C3-C4-C5-Si6 -55°; C4-C5-O7-C8 142°; C5-O7-C8-C9 -179°", "relative_energy_kcal_per_mol": 1.29}

### C=CCCCCl

{"conformer": "1", "shape": "C1-C2-C3-C4 115°; C2-C3-C4-C5 -63°; C3-C4-C5-Cl6 -65°", "relative_energy_kcal_per_mol": 0.00}
{"conformer": "2", "shape": "C1-C2-C3-C4 118°; C2-C3-C4-C5 -180°; C3-C4-C5-Cl6 -65°", "relative_energy_kcal_per_mol": 0.58}
{"conformer": "3", "shape": "C1-C2-C3-C4 -119°; C2-C3-C4-C5 65°; C3-C4-C5-Cl6 179°", "relative_energy_kcal_per_mol": 0.65}
{"conformer": "4", "shape": "C1-C2-C3-C4 111°; C2-C3-C4-C5 56°; C3-C4-C5-Cl6 60°", "relative_energy_kcal_per_mol": 0.80}
{"conformer": "5", "shape": "C1-C2-C3-C4 -117°; C2-C3-C4-C5 -179°; C3-C4-C5-Cl6 180°", "relative_energy_kcal_per_mol": 0.87}

15
C=CCCCCl conformer 1, 0.00 kcal/mol
C -1.987 0.608 -0.793
C -0.766 1.069 -0.524
C -0.003 0.763 0.727
C 1.265 -0.045 0.448
C 0.992 -1.413 -0.141
Cl 0.105 -2.457 1.015
H -2.491 0.852 -1.717
H -2.512 -0.023 -0.087
H -0.264 1.692 -1.258
H -0.640 0.213 1.420
H 0.283 1.695 1.218
H 1.844 -0.158 1.365
H 1.893 0.495 -0.267
H 0.370 -1.351 -1.029
H 1.912 -1.938 -0.376

15
C=CCCCCl conformer 2, 0.58 kcal/mol
C 2.425 0.451 -1.000
C 1.645 -0.008 -0.023
C 0.248 0.460 0.238
C -0.770 -0.667 0.088
C -2.196 -0.225 0.337
Cl -2.445 0.300 2.031
H 3.427 0.076 -1.146
H 2.078 1.221 -1.676
H 2.025 -0.780 0.638
H 0.179 0.861 1.251
H 0.000 1.271 -0.450
H -0.524 -1.488 0.764
H -0.724 -1.063 -0.929
H -2.465 0.624 -0.287
H -2.901 -1.032 0.165

15
C=CCCCCl conformer 3, 0.65 kcal/mol
C -0.467 -1.239 -1.870
C 0.371 -1.083 -0.846
C -0.050 -0.882 0.576
C 0.438 0.450 1.154
C -0.191 1.626 0.439
Cl 0.371 3.174 1.137
H -0.107 -1.377 -2.879
H -1.539 -1.236 -1.720
H 1.441 -1.088 -1.034
H -1.138 -0.943 0.647
H 0.356 -1.688 1.191
H 0.194 0.505 2.215
H 1.524 0.518 1.070
H 0.070 1.645 -0.615
H -1.274 1.617 0.535

15
C=CCCCCl conformer 4, 0.80 kcal/mol
C 2.264 -0.812 0.393
C 1.161 -0.521 -0.296
C -0.222 -0.903 0.129
C -1.076 0.295 0.549
C -1.206 1.377 -0.502
Cl -1.958 0.756 -2.005
H 3.242 -0.509 0.048
H 2.214 -1.372 1.318
H 1.255 0.031 -1.225
H -0.725 -1.420 -0.691
H -0.164 -1.600 0.965
H -0.631 0.762 1.432
H -2.072 -0.050 0.829
H -1.842 2.186 -0.157
H -0.241 1.783 -0.788

### COCCSSCC(F)(F)F

{"conformer": "1", "shape": "C1-O2-C3-C4 176°; O2-C3-C4-S5 57°; C3-C4-S5-S6 56°; C4-S5-S6-C7 -91°; S5-S6-C7-C8 -92°", "relative_energy_kcal_per_mol": 0.00}
{"conformer": "2", "shape": "C1-O2-C3-C4 175°; O2-C3-C4-S5 -67°; C3-C4-S5-S6 -67°; C4-S5-S6-C7 -94°; S5-S6-C7-C8 94°", "relative_energy_kcal_per_mol": 0.23}
{"conformer": "3", "shape": "C1-O2-C3-C4 83°; O2-C3-C4-S5 -178°; C3-C4-S5-S6 69°; C4-S5-S6-C7 94°; S5-S6-C7-C8 -94°", "relative_energy_kcal_per_mol": 0.66}
{"conformer": "4", "shape": "C1-O2-C3-C4 -180°; O2-C3-C4-S5 -67°; C3-C4-S5-S6 100°; C4-S5-S6-C7 -88°; S5-S6-C7-C8 145°", "relative_energy_kcal_per_mol": 0.89}
{"conformer": "5", "shape": "C1-O2-C3-C4 177°; O2-C3-C4-S5 -179°; C3-C4-S5-S6 70°; C4-S5-S6-C7 86°; S5-S6-C7-C8 179°", "relative_energy_kcal_per_mol": 1.72}

### CC(=O)NC(C)(C)CC#N

{"conformer": "1", "shape": "C1-C2-N4-C5 173°; C2-N4-C5-C6 -175°; N4-C5-C8-C9 -58°", "relative_energy_kcal_per_mol": 0.00}
{"conformer": "2", "shape": "C1-C2-N4-C5 -175°; C2-N4-C5-C6 -179°; N4-C5-C8-C9 -177°", "relative_energy_kcal_per_mol": 0.91}
{"conformer": "3", "shape": "C1-C2-N4-C5 -170°; C2-N4-C5-C6 60°; N4-C5-C8-C9 -57°", "relative_energy_kcal_per_mol": 2.04}
{"conformer": "4", "shape": "C1-C2-N4-C5 178°; C2-N4-C5-C6 62°; N4-C5-C8-C9 -180°", "relative_energy_kcal_per_mol": 3.36}
{"conformer": "5", "shape": "C1-C2-N4-C5 172°; C2-N4-C5-C6 -68°; N4-C5-C8-C9 -103°", "relative_energy_kcal_per_mol": 6.01}

### C[C@@](N)(Cl)[C@@]1(O)[C@@H](C(N)=O)CC[C@@H](O)O[C@H]2CCN[C@@H]21

{"conformer": "1", "shape": "C1-C2-N3-H24 171°; C1-C2-C5-O6 176°; C2-C5-O6-H26 -93°; C5-C7-C8-N9 56°; C7-C8-N9-H28 22°; hydrogen bond O6-H···N19 2.01 Å; hydrogen bond N9-H···O15 1.89 Å; hydrogen bond N19-H···N3 2.11 Å", "relative_energy_kcal_per_mol": 0.00}
{"conformer": "2", "shape": "C1-C2-N3-H24 169°; C1-C2-C5-O6 -74°; C2-C5-O6-H26 -33°; C5-C7-C8-N9 72°; C7-C8-N9-H28 1°; hydrogen bond N3-H···N19 2.25 Å; hydrogen bond N9-H···O15 1.96 Å", "relative_energy_kcal_per_mol": 1.21}
{"conformer": "3", "shape": "C1-C2-N3-H24 41°; C1-C2-C5-O6 47°; C2-C5-O6-H26 50°; C5-C7-C8-N9 75°; C7-C8-N9-H28 -170°; hydrogen bond N3-H···O10 2.16 Å; hydrogen bond N9-H···O15 1.96 Å", "relative_energy_kcal_per_mol": 1.43}
{"conformer": "4", "shape": "C1-C2-N3-H24 57°; C1-C2-C5-O6 174°; C2-C5-O6-H26 -25°; C5-C7-C8-N9 -126°; C7-C8-N9-H28 177°; hydrogen bond N3-H···N19 2.04 Å; hydrogen bond O6-H···N3 1.93 Å", "relative_energy_kcal_per_mol": 1.93}
{"conformer": "5", "shape": "C1-C2-N3-H24 66°; C1-C2-C5-O6 -66°; C2-C5-O6-H26 -79°; C5-C7-C8-N9 73°; C7-C8-N9-H28 3°; hydrogen bond O6-H···N19 2.26 Å; hydrogen bond N9-H···O15 1.88 Å", "relative_energy_kcal_per_mol": 2.33}

### C[C@@](N)(Cl)[C@@]1(O)[C@@H]2NCC[C@H]2O[C@@H](O)CC[C@H]1C(N)=O

{"conformer": "1", "shape": "C1-C2-N3-H24 50°; C1-C2-C5-O6 166°; C2-C5-O6-H26 104°; O12-C13-O14-H35 71°; C16-C17-C18-N19 -156°; hydrogen bond O6-H···N8 1.86 Å; hydrogen bond N19-H···O6 2.13 Å", "relative_energy_kcal_per_mol": 0.00}
{"conformer": "2", "shape": "C1-C2-N3-H24 50°; C1-C2-C5-O6 79°; C2-C5-O6-H26 30°; O12-C13-O14-H35 -56°; C16-C17-C18-N19 -164°; hydrogen bond N3-H···N8 2.05 Å; hydrogen bond O6-H···N3 1.95 Å; hydrogen bond N19-H···O6 2.04 Å", "relative_energy_kcal_per_mol": 1.31}
{"conformer": "3", "shape": "C1-C2-N3-H24 176°; C1-C2-C5-O6 78°; C2-C5-O6-H26 29°; O12-C13-O14-H35 -58°; C16-C17-C18-N19 68°; hydrogen bond N3-H···N8 2.09 Å; hydrogen bond O6-H···N3 1.95 Å; hydrogen bond N19-H···O12 2.09 Å", "relative_energy_kcal_per_mol": 3.63}
{"conformer": "4", "shape": "C1-C2-N3-H24 167°; C1-C2-C5-O6 76°; C2-C5-O6-H26 24°; O12-C13-O14-H35 65°; C16-C17-C18-N19 63°; hydrogen bond N3-H···N8 2.04 Å; hydrogen bond O6-H···N3 1.96 Å; hydrogen bond N19-H···O12 1.84 Å", "relative_energy_kcal_per_mol": 5.86}
{"conformer": "5", "shape": "C1-C2-N3-H24 174°; C1-C2-C5-O6 75°; C2-C5-O6-H26 30°; O12-C13-O14-H35 -45°; C16-C17-C18-N19 83°; hydrogen bond N3-H···N8 2.04 Å; hydrogen bond O6-H···N3 1.95 Å", "relative_energy_kcal_per_mol": 5.90}